Calculated positions (Å), relaxed molecules. Atoms in the order of the SMILES, hydrogens last

Positions:
C1 -3.565 1.219 -0.901
O2 -2.340 0.556 -0.689
C3 -1.270 1.242 -1.298
C4 -0.004 0.441 -1.088
O5 1.013 1.119 -1.787
C6 0.329 0.310 0.401
P7 1.762 -0.764 0.625
C8 1.127 -2.448 0.590
C9 2.322 -0.510 2.313
O10 2.804 -0.512 -0.404
H11 -3.789 1.299 -1.969
H12 -3.547 2.226 -0.473
H13 -4.340 0.636 -0.414
H14 -1.442 1.358 -2.373
H15 -1.148 2.241 -0.862
H16 -0.170 -0.559 -1.511
H17 1.846 0.667 -1.576
H18 0.579 1.302 0.787
H19 -0.530 -0.075 0.951
H20 0.388 -2.610 1.374
H21 1.958 -3.137 0.724
H22 0.671 -2.638 -0.380
H23 1.511 -0.662 3.024
H24 2.704 0.506 2.407
H25 3.130 -1.208 2.530

Bonds of each atom but hydrogen, with their lengths:
C1: O2 1.409, H11 1.094, H12 1.094, H13 1.085
O2: C1 1.409, C3 1.409
C3: O2 1.409, C4 1.513, H14 1.095, H15 1.097
C4: C3 1.513, O5 1.408, C6 1.531, H16 1.098
O5: C4 1.408, H17 0.971
C6: C4 1.531, P7 1.805, H18 1.093, H19 1.090
P7: C6 1.805, C8 1.800, C9 1.797, O10 1.486
C8: P7 1.800, H20 1.090, H21 1.088, H22 1.089
C9: P7 1.797, H23 1.089, H24 1.090, H25 1.090
O10: P7 1.486

Double bond: P7=O10

C4 [C@@H]: H16, O5, C6 clockwise seen from C3

SMILES: COC[C@@H](O)CP(C)(C)=O


Positions:
C1 -1.709 -2.069 0.980
C2 -2.460 -1.013 0.671
C3 -2.522 0.247 1.477
C4 -1.925 1.454 0.733
C5 -0.450 1.293 0.504
C6 0.467 1.634 1.501
C7 1.832 1.445 1.324
C8 2.313 0.894 0.141
C9 1.400 0.551 -0.848
S10 1.978 -0.196 -2.339
C11 1.820 -1.924 -1.999
O12 3.374 0.097 -2.477
O13 1.056 0.123 -3.388
C14 0.034 0.750 -0.683
H15 -1.094 -2.075 1.871
H16 -1.695 -2.953 0.360
H17 -3.059 -1.037 -0.234
H18 -1.990 0.105 2.419
H19 -3.563 0.473 1.721
H20 -2.110 2.356 1.317
H21 -2.434 1.578 -0.224
H22 0.103 2.062 2.427
H23 2.524 1.730 2.104
H24 3.370 0.746 -0.028
H25 0.777 -2.147 -1.786
H26 2.457 -2.180 -1.157
H27 2.147 -2.439 -2.899
H28 -0.641 0.491 -1.487

Bonds of each atom but hydrogen, with their lengths:
C1: C2 1.332, H15 1.083, H16 1.080
C2: C1 1.332, C3 1.497, H17 1.086
C3: C2 1.497, C4 1.538, H18 1.091, H19 1.093
C4: C3 1.538, C5 1.501, H20 1.090, H21 1.091
C5: C4 1.501, C6 1.397, C14 1.392
C6: C5 1.397, C7 1.389, H22 1.083
C7: C6 1.389, C8 1.391, H23 1.081
C8: C7 1.391, C9 1.389, H24 1.081
C9: C8 1.389, S10 1.765, C14 1.390
S10: C9 1.765, C11 1.768, O12 1.433, O13 1.433
C11: S10 1.768, H25 1.088, H26 1.086, H27 1.087
O12: S10 1.433
O13: S10 1.433
C14: C5 1.392, C9 1.390, H28 1.081

Double bonds: C1=C2, S10=O12, S10=O13
Aromatic bonds: C5:C6, C5:C14, C6:C7, C7:C8, C8:C9, C9:C14

SMILES: C=CCCc1cccc(S(C)(=O)=O)c1


Positions:
C1 2.643 1.619 0.742
C2 1.469 1.394 0.888
C3 0.041 1.104 1.031
C4 -0.526 0.419 -0.190
C5 -1.716 -0.488 -0.039
C6 -0.358 -1.059 -0.339
N7 -0.149 -1.557 -1.671
H8 3.678 1.821 0.620
H9 -0.107 0.468 1.906
H10 -0.498 2.033 1.225
H11 -0.466 0.979 -1.112
H12 -2.118 -0.631 0.953
H13 -2.432 -0.508 -0.844
H14 0.144 -1.556 0.486
H15 0.832 -1.513 -1.916
H16 -0.437 -2.524 -1.742

Bonds of each atom but hydrogen, with their lengths:
C1: C2 1.204, H8 1.062
C2: C1 1.204, C3 1.464
C3: C2 1.464, C4 1.510, H9 1.092, H10 1.091
C4: C3 1.510, C5 1.504, C6 1.495, H11 1.080
C5: C4 1.504, C6 1.503, H12 1.080, H13 1.078
C6: C4 1.495, C5 1.503, N7 1.437, H14 1.086
N7: C6 1.437, H15 1.012, H16 1.011

Triple bond: C1#C2

SMILES: C#CC[C@@H]1C[C@H]1N